## Calculated conformers (gas phase, atoms numbered as in the SMILES, hydrogens last, machine-learned potential, ±0.4 kJ/mol)

### C=C(N)c1cc([C@@H](C)[N+](=O)[O-])cc(Cl)c1OC

conformer: shape | ΔE (kJ/mol)
1: C1-C2-N3-H20 17°; C1-C2-C4-C5 45°; C5-C6-C7-C8 126°; C6-C7-N9-O10 -81°; C13-C15-O16-C17 -94° | 0.00
2: C1-C2-N3-H20 -147°; C1-C2-C4-C5 -44°; C5-C6-C7-C8 -57°; C6-C7-N9-O10 -85°; C13-C15-O16-C17 93° | 0.08
3: C1-C2-N3-H20 142°; C1-C2-C4-C5 146°; C5-C6-C7-C8 -51°; C6-C7-N9-O10 100°; C13-C15-O16-C17 94° | 4.98

### C=C(N)c1cccc2c1[C@@H](OP(C)C)[C@H](O)N2

1: C1-C2-N3-H20 -14°; C1-C2-C4-C5 45°; C9-C10-O11-P12 58°; C10-O11-P12-C13 159°; C10-C15-O16-H33 -146° | 0.00
2: C1-C2-N3-H20 -15°; C1-C2-C4-C5 39°; C9-C10-O11-P12 -135°; C10-O11-P12-C13 124°; C10-C15-O16-H33 -145° | 2.47
3: C1-C2-N3-H20 150°; C1-C2-C4-C5 -35°; C9-C10-O11-P12 -175°; C10-O11-P12-C13 -149°; C10-C15-O16-H33 -143°; hydrogen bond N3-H···O11 2.21 Å | 2.87
4: C1-C2-N3-H20 -16°; C1-C2-C4-C5 48°; C9-C10-O11-P12 -156°; C10-O11-P12-C13 106°; C10-C15-O16-H33 74° | 3.90
5: C1-C2-N3-H20 165°; C1-C2-C4-C5 54°; C9-C10-O11-P12 -120°; C10-O11-P12-C13 144°; C10-C15-O16-H33 -143° | 7.71